## Acidities (calculated, gas phase, 298.15 K, ±1.9 kJ/mol)

### CC(C)C(C)CC#N

ion formed         atom  deprotonation enthalpy (kJ/mol)
CC(C)C(C)[CH-]C#N  C     1563.8

### CC(C)C(C)CS

ion formed      atom  deprotonation enthalpy (kJ/mol)
CC(C)C(C)C[S-]  S     1474.3

### CC(C)CC(C)C(=O)O

ion formed           atom  deprotonation enthalpy (kJ/mol)
CC(C)CC(C)C(=O)[O-]  O     1436.7
C[C-](CC(C)C)C(=O)O  C     1537.8